Enthalpies of isomers (computed, isolated molecules, 298.15 K, ±0.4 kcal/mol):

C4H4BrNO

isomer: ΔH relative to the lowest isomer listed (kcal/mol)
O=C/C=C/C=N/Br: 41.1
N#C/C=C/[C@@H](O)Br: 18.1
N#CCCC(=O)Br: 0.0
O=C/N=C/C=C/Br: 25.6
C=C[C@@H](Br)N=C=O: 13.3
N#CC[C@@H]1O[C@@H]1Br: 33.0
C#C/C(CBr)=N\O: 75.6
N#C/C=C(\O)CBr: 11.8
C=C[C@@H](Br)OC#N: 40.2
N#CCC(=O)CBr: 8.7
NC(=O)CC#CBr: 31.1
N#C/C=C/OCBr: 26.5

C7H13BrN2

C=C[C@@H](Br)N/C=C\N(C)C: 24.3
CN(C)CC[C@@H](Br)CC#N: 0.0
BrN1CCN(C2CC2)CC1: 35.5

C11H7NS

c1cnc2cc3cscc3cc2c1: 20.1
N#Cc1cccc2ccc(S)cc12: 9.7
c1ccc2c(c1)ncc1sccc12: 3.5
c1ccc2c(c1)sc1cccnc12: 0.0

C21H24N2O

C[C@@H]1Cc2c(ccc3c2CC3)[C@@H]([C@H](C)c2ccc(C(N)=O)cn2)C1: 0.0
C[C@@H]1Cc2c(ccc3c2CC3)[C@H]([C@@H](C)c2ccc(C(N)=O)cn2)C1: 0.3
C[C@@H]1Cc2c(ccc3c2CC3)[C@@H]([C@@H](C)c2ccc(C(N)=O)cn2)C1: 0.0
C[C@@H]1Cc2c(ccc3c2CC3)[C@H]([C@H](C)c2ccc(C(N)=O)cn2)C1: 1.0